**Enthalpies of homolysis, computed (gas phase, 298.15 K, machine-learned potential, ±0.5 kcal/mol)**

**NC(=O)N1CCC(O)CC1**

| bond | radicals formed | enthalpy of homolysis (kcal/mol) |
| --- | --- | --- |
| N-H | [NH]C(=O)N1CCC(O)CC1 + [H] (hydrogen atom) | 106.3 |
| O-H | NC(=O)N1CCC([O])CC1 + [H] (hydrogen atom) | 106.1 |
| C-H | NC(=O)N1C[CH]C(O)CC1 + [H] (hydrogen atom) | 101.1 |
| C-O | NC(=O)N1CC[CH]CC1 + [OH] (hydroxyl radical) | 95.5 |
| C-N | [NH2] (amino radical) + O=[C]N1CCC(O)CC1 | 94.3 |
| C-H | NC(=O)N1CC[C](O)CC1 + [H] (hydrogen atom) | 94.0 |
| C-H | NC(=O)N1[CH]CC(O)CC1 + [H] (hydrogen atom) | 92.8 |
| C-N | N[C]=O + OC1CC[N]CC1 | 89.5 |

**CS(=O)(=O)COC(=O)CC(F)(F)F**

| bond | radicals formed | enthalpy of homolysis (kcal/mol) |
| --- | --- | --- |
| C-F | CS(=O)(=O)COC(=O)C[C](F)F + [F] (fluorine atom) | 126.5 |
| C-H | [CH2]S(=O)(=O)COC(=O)CC(F)(F)F + [H] (hydrogen atom) | 104.4 |
| C-H | CS(=O)(=O)COC(=O)[CH]C(F)(F)F + [H] (hydrogen atom) | 100.6 |
| C-H | CS(=O)(=O)[CH]OC(=O)CC(F)(F)F + [H] (hydrogen atom) | 99.9 |
| C-O | CS(=O)(=O)C[O] + O=[C]CC(F)(F)F | 99.2 |
| C-C | CS(=O)(=O)CO[C]=O + [CH2]C(F)(F)F | 93.3 |
| C-C | [CH2]C(=O)OCS(C)(=O)=O + F[C](F)F | 92.7 |
| C-O | [CH2]S(C)(=O)=O + [O]C(=O)CC(F)(F)F | 88.9 |
| C-S | [CH3] (methyl radical) + O=C(CC(F)(F)F)OC[S](=O)=O | 72.3 |
| C-S | C[S](=O)=O + [CH2]OC(=O)CC(F)(F)F | 66.8 |